# Computed conformers (isolated molecules, atoms numbered as in the SMILES, hydrogens last, ±0.004 eV)

## O=C(Cc1ncno1)N[C@@H]1CC[C@H]2CSCC[C@H]21

| conformer | shape | energy above the lowest (eV) |
| --- | --- | --- |
| 1 | O1-C2-C3-C4 -151°; C2-C3-C4-N5 -49°; O1-C2-N9-C10 1°; C2-N9-C10-C11 -171°; C12 on C13 axial; C10 on C18 equatorial; hydrogen bond N9-H···N5 2.09 Å | 0.000 |
| 2 | O1-C2-C3-C4 157°; C2-C3-C4-N5 42°; O1-C2-N9-C10 -1°; C2-N9-C10-C11 -168°; C12 on C13 axial; C10 on C18 equatorial; hydrogen bond N9-H···N5 2.06 Å | 0.004 |
| 3 | O1-C2-C3-C4 153°; C2-C3-C4-N5 41°; O1-C2-N9-C10 -3°; C2-N9-C10-C11 -169°; C12 on C13 axial; C10 on C18 equatorial; hydrogen bond N9-H···N5 2.07 Å | 0.005 |

## O=C[C@@H](C[C@H]1CO1)c1ccc(F)cc1

| conformer | shape | energy above the lowest (eV) |
| --- | --- | --- |
| 1 | O1-C2-C3-C4 -8°; C2-C3-C4-C5 -69°; C3-C4-C5-C6 -138°; C2-C3-C8-C9 -57° | 0.000 |
| 2 | O1-C2-C3-C4 -16°; C2-C3-C4-C5 -72°; C3-C4-C5-C6 99°; C2-C3-C8-C9 123° | 0.054 |
| 3 | O1-C2-C3-C4 -5°; C2-C3-C4-C5 -177°; C3-C4-C5-C6 91°; C2-C3-C8-C9 -58° | 0.056 |
| 4 | O1-C2-C3-C4 1°; C2-C3-C4-C5 69°; C3-C4-C5-C6 91°; C2-C3-C8-C9 142° | 0.066 |
| 5 | O1-C2-C3-C4 -5°; C2-C3-C4-C5 -168°; C3-C4-C5-C6 -51°; C2-C3-C8-C9 116° | 0.068 |

## COCC[C@@H](C#N)COC

| conformer | shape | energy above the lowest (eV) |
| --- | --- | --- |
| 1 | C1-O2-C3-C4 -178°; O2-C3-C4-C5 58°; C3-C4-C5-C6 59°; C4-C5-C8-O9 61°; C5-C8-O9-C10 180° | 0.000 |
| 2 | C1-O2-C3-C4 180°; O2-C3-C4-C5 -66°; C3-C4-C5-C6 -49°; C4-C5-C8-O9 62°; C5-C8-O9-C10 -173° | 0.041 |
| 3 | C1-O2-C3-C4 179°; O2-C3-C4-C5 -69°; C3-C4-C5-C6 -58°; C4-C5-C8-O9 165°; C5-C8-O9-C10 173° | 0.051 |
| 4 | C1-O2-C3-C4 180°; O2-C3-C4-C5 -53°; C3-C4-C5-C6 179°; C4-C5-C8-O9 -44°; C5-C8-O9-C10 -79° | 0.057 |
| 5 | C1-O2-C3-C4 177°; O2-C3-C4-C5 -61°; C3-C4-C5-C6 160°; C4-C5-C8-O9 66°; C5-C8-O9-C10 179° | 0.077 |

## CCOc1cnnc([C@@H](C)COC)c1

| conformer | shape | energy above the lowest (eV) |
| --- | --- | --- |
| 1 | C1-C2-O3-C4 179°; C2-O3-C4-C5 -179°; N7-C8-C9-C10 -45°; C8-C9-C11-O12 63°; C9-C11-O12-C13 -175° | 0.000 |
| 2 | C1-C2-O3-C4 -179°; C2-O3-C4-C5 180°; N7-C8-C9-C10 121°; C8-C9-C11-O12 -69°; C9-C11-O12-C13 178° | 0.003 |
| 3 | C1-C2-O3-C4 179°; C2-O3-C4-C5 179°; N7-C8-C9-C10 -75°; C8-C9-C11-O12 171°; C9-C11-O12-C13 178° | 0.027 |
| 4 | C1-C2-O3-C4 -180°; C2-O3-C4-C5 180°; N7-C8-C9-C10 -91°; C8-C9-C11-O12 170°; C9-C11-O12-C13 177° | 0.029 |
| 5 | C1-C2-O3-C4 -77°; C2-O3-C4-C5 177°; N7-C8-C9-C10 123°; C8-C9-C11-O12 -68°; C9-C11-O12-C13 179° | 0.032 |

## COC(=O)[C@@]1(C(=O)C2CCCC2)CN1

| conformer | shape | energy above the lowest (eV) |
| --- | --- | --- |
| 1 | C1-O2-C3-O4 4°; O2-C3-C5-C6 -156°; C3-C5-C6-O7 -153°; C5-C6-C8-C9 169°; hydrogen bond N14-H···O7 2.17 Å | 0.000 |
| 2 | C1-O2-C3-O4 0°; O2-C3-C5-C6 -21°; C3-C5-C6-O7 122°; C5-C6-C8-C9 149° | 0.034 |
| 3 | C1-O2-C3-O4 1°; O2-C3-C5-C6 -10°; C3-C5-C6-O7 75°; C5-C6-C8-C9 67° | 0.048 |
| 4 | C1-O2-C3-O4 0°; O2-C3-C5-C6 -17°; C3-C5-C6-O7 87°; C5-C6-C8-C9 61° | 0.074 |
| 5 | C1-O2-C3-O4 0°; O2-C3-C5-C6 -16°; C3-C5-C6-O7 99°; C5-C6-C8-C9 35° | 0.076 |

## CN(/C=C/O)CCCl

| conformer | shape | energy above the lowest (eV) |
| --- | --- | --- |
| 1 | C1-N2-C3-C4 -4°; C3-C4-O5-H14 0°; C1-N2-C6-C7 -68°; N2-C6-C7-Cl8 -178° | 0.000 |
| 2 | C1-N2-C3-C4 3°; C3-C4-O5-H14 -153°; C1-N2-C6-C7 69°; N2-C6-C7-Cl8 179° | 0.022 |
| 3 | C1-N2-C3-C4 -1°; C3-C4-O5-H14 0°; C1-N2-C6-C7 -77°; N2-C6-C7-Cl8 75° | 0.033 |
| 4 | C1-N2-C3-C4 1°; C3-C4-O5-H14 -165°; C1-N2-C6-C7 78°; N2-C6-C7-Cl8 -74° | 0.045 |
| 5 | C1-N2-C3-C4 -149°; C3-C4-O5-H14 3°; C1-N2-C6-C7 72°; N2-C6-C7-Cl8 -80° | 0.092 |